Computed torsional profiles (isolated molecules, the rest relaxed at each angle, atoms numbered as in the SMILES, hydrogens last, ±0.4 kJ/mol)

Cl[C@@H]1C[C@@H]1[C@@H]1CO1:

C3-C4-C5-C6 angle (degrees): relative energy (kJ/mol)
- -120: 8.0
- -60: 14.6
- 0: 27.8
- 60: 0.0
- 120: 6.6
- 180: 0.3

NCC[SiH3]:

N1-C2-C3-Si4 angle (degrees): relative energy (kJ/mol)
- -120: 13.7
- -60: 2.9
- 0: 14.7
- 60: 2.9
- 120: 13.7
- 180: 0.0

O=[N+]([O-])c1ccc([C@@H]2CCCO2)cc1:

C6-C7-C8-C9 angle (degrees): relative energy (kJ/mol)
- -120: 3.2
- -60: 1.0
- 0: 8.9
- 60: 3.2
- 120: 1.1
- 180: 8.9

FC(F)/C=C/Cl:

F1-C2-C4-C5 angle (degrees): relative energy (kJ/mol)
- -120: 0.0
- -60: 9.5
- 0: 1.8
- 60: 9.5
- 120: 0.0
- 180: 9.5

C=C(C)N1C[C@@H]1F:

C1-C2-N4-C5 angle (degrees): relative energy (kJ/mol)
- -120: 26.0
- -60: 5.2
- 0: 13.8
- 60: 25.4
- 120: 6.9
- 180: 17.3

C=CC(=C)C=C:

C1-C2-C3-C4 angle (degrees): relative energy (kJ/mol)
- -120: 18.0
- -60: 13.5
- 0: 12.9
- 60: 13.5
- 120: 18.0
- 180: 0.0